Geometry of CCN[C@@H](c1ccsc1Cl)C(F)(F)OC(=O)[C@H]1Cc2ccccc21, C17H16ClF2NO2S, calculated (gas phase, Å, at the energy minimum)

Rotational constants (GHz): 0.280, 0.158, 0.127

40
CCN[C@@H](c1ccsc1Cl)C(F)(F)OC(=O)[C@H]1Cc2ccccc21 C17H16ClF2NO2S
C -0.495 -1.786 -0.956
N -1.230 -0.316 -2.744
C 2.121 0.634 4.653
C -1.180 -1.285 -3.836
C 0.639 3.342 2.315
C 0.510 2.252 1.200
H -0.801 -1.297 -5.958
H -1.608 0.160 -5.383
C 1.745 1.964 4.440
H 2.526 0.345 5.613
C 1.981 -0.345 3.664
H 1.231 -0.628 -1.684
C -1.606 -0.922 -1.479
O -1.908 2.314 1.248
C 1.110 1.274 2.208
C 0.891 -1.498 -1.145
O -0.811 0.883 -0.145
H -2.522 -1.525 -1.549
H 0.111 -0.074 -5.060
C 1.230 2.248 3.189
C -0.888 1.882 0.809
H -0.321 3.735 2.643
H -1.909 0.400 -2.974
C -0.662 -2.944 -0.250
C -1.948 0.180 -0.478
H -2.126 -1.836 -3.932
H 2.279 -1.359 3.891
H 1.851 2.704 5.221
C -0.848 -0.583 -5.137
H 1.310 4.160 2.060
S 0.826 -3.680 0.189
F -2.877 1.001 -1.015
H -0.409 -2.020 -3.600
H 2.787 -2.454 -0.584
C 1.710 -2.432 -0.588
H 1.110 2.413 0.305
H 1.353 -0.809 1.640
Cl -2.140 -3.686 0.188
F -2.494 -0.367 0.621
C 1.464 -0.047 2.399